# Conformers, calculated (gas phase, atoms numbered as in the SMILES, hydrogens last, ±0.004 eV)

## CC(C)c1ccc2c(n1)CC[C@H]2CCCc1csnn1

{"conformer": "1", "shape": "C1-C2-C4-C5 -119°; C11-C12-C13-C14 -61°; C12-C13-C14-C15 -61°; C13-C14-C15-C16 -57°; C14-C15-C16-C17 -87°", "energy_above_the_lowest_ev": 0.000}
{"conformer": "2", "shape": "C1-C2-C4-C5 119°; C11-C12-C13-C14 -61°; C12-C13-C14-C15 -177°; C13-C14-C15-C16 -176°; C14-C15-C16-C17 -107°", "energy_above_the_lowest_ev": 0.011}
{"conformer": "3", "shape": "C1-C2-C4-C5 119°; C11-C12-C13-C14 -74°; C12-C13-C14-C15 172°; C13-C14-C15-C16 -63°; C14-C15-C16-C17 125°", "energy_above_the_lowest_ev": 0.011}
{"conformer": "4", "shape": "C1-C2-C4-C5 118°; C11-C12-C13-C14 -61°; C12-C13-C14-C15 -177°; C13-C14-C15-C16 -60°; C14-C15-C16-C17 -81°", "energy_above_the_lowest_ev": 0.017}
{"conformer": "5", "shape": "C1-C2-C4-C5 119°; C11-C12-C13-C14 -61°; C12-C13-C14-C15 -176°; C13-C14-C15-C16 -60°; C14-C15-C16-C17 -83°", "energy_above_the_lowest_ev": 0.017}

## C[C@H]1CCC[C@@H](N)C1

{"conformer": "1", "shape": "C5-C6-N7-H20 -61°; C1 on C2 equatorial; N7 on C6 equatorial", "energy_above_the_lowest_ev": 0.000}
{"conformer": "2", "shape": "C5-C6-N7-H20 179°; C1 on C2 equatorial; N7 on C6 equatorial", "energy_above_the_lowest_ev": 0.010}
{"conformer": "3", "shape": "C5-C6-N7-H20 -60°; C1 on C2 axial; N7 on C6 axial", "energy_above_the_lowest_ev": 0.206}

## NC[C@H]1C[C@H](N)CCC1=O

{"conformer": "1", "shape": "H11-N1-C2-C3 168°; N1-C2-C3-C4 -60°; C4-C5-N6-H19 177°", "energy_above_the_lowest_ev": 0.000}
{"conformer": "2", "shape": "H11-N1-C2-C3 72°; N1-C2-C3-C4 172°; C4-C5-N6-H19 176°", "energy_above_the_lowest_ev": 0.009}
{"conformer": "3", "shape": "H11-N1-C2-C3 -58°; N1-C2-C3-C4 172°; C4-C5-N6-H19 178°", "energy_above_the_lowest_ev": 0.029}
{"conformer": "4", "shape": "H11-N1-C2-C3 72°; N1-C2-C3-C4 62°; C4-C5-N6-H19 59°", "energy_above_the_lowest_ev": 0.063}
{"conformer": "5", "shape": "H11-N1-C2-C3 74°; N1-C2-C3-C4 172°; C4-C5-N6-H19 -65°", "energy_above_the_lowest_ev": 0.066}

## NC[C@H]1C[C@@H](N)CCC1=O

{"conformer": "1", "shape": "H11-N1-C2-C3 -169°; N1-C2-C3-C4 171°; C4-C5-N6-H19 -57°", "energy_above_the_lowest_ev": 0.000}
{"conformer": "2", "shape": "H11-N1-C2-C3 -75°; N1-C2-C3-C4 -60°; C4-C5-N6-H19 60°", "energy_above_the_lowest_ev": 0.007}
{"conformer": "3", "shape": "H11-N1-C2-C3 -76°; N1-C2-C3-C4 -61°; C4-C5-N6-H19 178°", "energy_above_the_lowest_ev": 0.010}
{"conformer": "4", "shape": "H11-N1-C2-C3 60°; N1-C2-C3-C4 172°; C4-C5-N6-H19 -179°", "energy_above_the_lowest_ev": 0.036}
{"conformer": "5", "shape": "H11-N1-C2-C3 60°; N1-C2-C3-C4 -61°; C4-C5-N6-H19 -56°", "energy_above_the_lowest_ev": 0.054}

## NC(=O)c1cocc1C=O

{"conformer": "1", "shape": "H11-N1-C2-O3 -1°; N1-C2-C4-C5 180°; C7-C8-C9-O10 180°; hydrogen bond N1-H···O10 1.88 Å", "energy_above_the_lowest_ev": 0.000}
{"conformer": "2", "shape": "H11-N1-C2-O3 -1°; N1-C2-C4-C5 0°; C7-C8-C9-O10 0°", "energy_above_the_lowest_ev": 0.241}
{"conformer": "3", "shape": "H11-N1-C2-O3 -157°; N1-C2-C4-C5 -155°; C7-C8-C9-O10 12°", "energy_above_the_lowest_ev": 0.291}
{"conformer": "4", "shape": "H11-N1-C2-O3 11°; N1-C2-C4-C5 -53°; C7-C8-C9-O10 160°", "energy_above_the_lowest_ev": 0.359}

## CC(=O)[C@H](C)O[C@H]1CCCO1

{"conformer": "1", "shape": "C1-C2-C4-C5 92°; C2-C4-O6-C7 -81°; C4-O6-C7-C8 179°", "energy_above_the_lowest_ev": 0.000}
{"conformer": "2", "shape": "C1-C2-C4-C5 92°; C2-C4-O6-C7 -80°; C4-O6-C7-C8 175°", "energy_above_the_lowest_ev": 0.008}
{"conformer": "3", "shape": "C1-C2-C4-C5 67°; C2-C4-O6-C7 -66°; C4-O6-C7-C8 -60°", "energy_above_the_lowest_ev": 0.016}
{"conformer": "4", "shape": "C1-C2-C4-C5 153°; C2-C4-O6-C7 -132°; C4-O6-C7-C8 -176°", "energy_above_the_lowest_ev": 0.020}
{"conformer": "5", "shape": "C1-C2-C4-C5 -62°; C2-C4-O6-C7 -74°; C4-O6-C7-C8 177°", "energy_above_the_lowest_ev": 0.030}